# Geometry, computed (isolated molecules, Å, at the energy minimum)

26
C12H10N2O2
H 1.721 2.675 0.592
C -0.370 0.260 -2.283
C -1.618 0.047 1.061
H 5.146 2.299 -0.848
H -1.640 -0.385 3.166
C -1.423 -2.706 0.697
C -1.492 -2.171 1.985
H -1.346 -3.775 0.565
H -1.404 -2.270 -1.399
C 1.780 2.075 -0.309
H 3.128 1.286 -1.831
C -1.559 -0.478 -0.228
H -1.727 1.460 -1.127
C -1.610 0.427 -1.437
O -0.318 -0.393 -3.284
O 0.788 0.855 -1.863
N -1.441 -3.740 4.048
C 3.078 1.882 -0.933
C 4.174 2.433 -0.399
H -2.439 0.141 -2.081
H 4.119 3.029 0.503
C -1.462 -3.040 3.125
N 0.642 1.619 -0.683
C -1.590 -0.791 2.166
H -1.678 1.117 1.197
C -1.459 -1.859 -0.400

Structure: C=C/C=N\OC(=O)Cc1ccc(C#N)cc1

28
C12H13NO2
C -1.508 1.246 3.068
H 1.033 -1.186 1.170
C 0.231 -0.947 -2.101
O -3.065 -1.822 -1.503
C -2.345 -1.545 -0.588
N -1.870 -0.262 1.301
C 2.166 -0.115 -0.305
H 3.734 0.864 -3.101
C -1.018 -2.205 -0.309
H -1.034 -3.133 -0.876
C 2.273 0.274 -1.639
H 2.921 0.201 0.403
H -0.523 -1.271 -2.807
C 0.128 -1.330 -0.764
H -2.746 2.899 3.498
H 3.088 2.194 -2.150
H -1.291 2.666 4.613
H 4.252 1.089 -1.429
C -1.867 2.329 3.765
H 1.355 0.127 -3.572
O -2.749 -0.521 0.232
H -0.629 0.673 3.331
C 1.105 -0.903 0.129
C 3.401 1.151 -2.105
C -2.266 0.785 1.922
C 1.289 -0.156 -2.529
H -3.149 1.327 1.595
H -0.919 -2.427 0.749

Structure: C=C/C=N/OC(=O)Cc1ccc(C)cc1

27
C11H10N2O4
C -0.243 -1.360 -0.798
H -0.172 5.706 0.839
H -1.305 4.688 1.884
H -1.131 -1.357 -2.749
C -1.088 -0.715 -1.872
C -1.337 2.535 0.333
C -0.757 -1.585 0.477
H -0.359 -2.368 2.452
O -0.573 1.684 -1.559
C -0.451 0.570 -2.344
C 1.070 -1.737 -1.085
O 3.281 -3.518 1.863
O 0.197 0.674 -3.345
N -1.364 1.487 -0.405
H 2.879 -2.633 -0.317
H 1.474 -1.556 -2.072
H -0.018 3.862 -0.786
N 2.150 -3.175 2.176
C 0.020 -2.183 1.459
H -2.092 -0.534 -1.500
C -0.702 4.779 0.990
H -1.937 2.438 1.230
C 1.319 -2.546 1.143
O 1.661 -3.318 3.287
C 1.862 -2.334 -0.115
C -0.617 3.777 0.107
H -1.769 -1.281 0.704

Structure: C=C/C=N\OC(=O)Cc1ccc([N+](=O)[O-])cc1

15
C5H6BrNO2
N -0.227 2.001 0.524
H -0.168 -0.488 0.915
C -0.347 0.289 -1.061
H 1.095 -2.038 -1.448
H 1.332 -0.002 0.184
C 0.618 -1.917 -0.484
C 0.270 -2.986 0.227
H -0.222 -2.890 1.186
Br -0.142 4.032 2.313
O -0.667 1.597 -0.753
O -0.678 -0.098 -2.140
H 0.465 -3.985 -0.134
C -0.584 3.204 0.704
C 0.389 -0.514 -0.020
H -1.135 3.796 -0.015

Structure: C=CCC(=O)O/N=C/Br

15
C5H6BrNO2
C 0.383 0.650 0.071
C 0.398 -1.951 -2.409
H 0.184 2.105 4.117
C 0.382 -0.673 -2.039
N 0.344 1.515 2.205
Br -1.775 0.528 3.796
O 1.425 1.183 -0.139
H 0.995 -2.284 -3.245
O -0.299 0.703 1.272
H 0.982 0.057 -2.564
C -0.438 -0.164 -0.896
H -1.230 0.502 -1.253
C -0.237 1.500 3.330
H -0.928 -0.975 -0.360
H -0.186 -2.696 -1.886

Structure: C=CCC(=O)O/N=C\Br

18
C6H7NO4
C -0.208 0.231 -0.552
H -1.546 -3.158 1.065
H 0.035 -0.904 3.068
H 1.280 1.721 -0.258
O -1.590 -3.622 1.915
N -0.611 -1.301 1.123
C 0.334 1.615 -0.788
C 0.478 1.924 -2.243
O -0.070 -0.062 0.798
C 1.594 2.408 -2.782
C -0.456 -1.558 2.359
O -0.912 -3.188 3.992
H -0.389 1.736 -2.863
O -0.696 -0.505 -1.347
C -1.003 -2.862 2.843
H 2.477 2.593 -2.183
H 1.653 2.630 -3.837
H -0.370 2.303 -0.310

Structure: C=CCC(=O)O/N=C/C(=O)O